Reaction enthalpies from bond strengths (computed, isolated molecules, 298.15 K, bond dissociation enthalpies in kJ/mol, ±2 kJ/mol)

COc1cnccc1CN + ClCl → Cl + COc1cnc(Cl)cc1CN: ΔH -128.3 kJ/mol
  broken: H-C in COc1cnccc1CN 451.3, Cl-Cl in ClCl 242.0
  formed: H-Cl in Cl 431.1, C-Cl in COc1cnc(Cl)cc1CN 390.5

COc1cnccc1CO + ClCl → Cl + COc1c(CO)ccnc1Cl: ΔH -118.5 kJ/mol
  broken: H-C in COc1cnccc1CO 441.5, Cl-Cl in ClCl 242.0
  formed: H-Cl in Cl 431.1, C-Cl in COc1c(CO)ccnc1Cl 370.9

COc1cnccc1F + OO → COO + Oc1cnccc1F: ΔH -22.9 kJ/mol
  broken: O-C in COc1cnccc1F 421.5, O-O in OO 209.5
  formed: O-O in COO 184.3, C-O in Oc1cnccc1F 469.6

COc1cnccc1N + S → COc1cnccc1S + N: ΔH 5.5 kJ/mol
  broken: C-N in COc1cnccc1N 444.5, S-H in S 380.5
  formed: C-S in COc1cnccc1S 370.9, N-H in N 448.6

COc1cnccc1NC(C)=O + [H][H] → CO + CC(=O)Nc1ccncc1: ΔH -46.0 kJ/mol
  broken: O-C in COc1cnccc1NC(C)=O 431.0, H-H in [H][H] 435.4
  formed: O-H in CO 438.1, C-H in CC(=O)Nc1ccncc1 474.3